# Computed geometry of COC/N=C/CSC, C5H11NOS (gas phase, Å, at the energy minimum)

Rotational constants (GHz): 2.984, 0.852, 0.789

19
COC/N=C/CSC C5H11NOS
H 1.662 -0.711 0.658
S 0.128 -1.126 2.476
O -1.220 0.379 -2.060
C -0.305 1.320 -1.565
C -0.641 -0.900 -2.243
H 0.665 1.197 -2.058
C 1.750 -0.934 1.719
H -1.503 0.560 2.618
H 2.310 -0.142 2.211
H -0.698 2.305 -1.816
H -1.599 -0.033 0.187
H -1.417 -1.547 -2.638
H 0.108 1.285 2.399
N -0.058 1.308 -0.136
C -0.566 0.498 2.066
H 0.185 -0.849 -2.958
C -0.801 0.588 0.597
H 2.272 -1.879 1.849
H -0.271 -1.319 -1.304